Bond lengths and angles of OCc1noc(F)n1 (computed, isolated molecules, atoms numbered as in the SMILES, hydrogens last):

bond	length (Å)
O1-C2	1.410
C2-C3	1.491
C3:N4	1.302
N4:O5	1.419
O5:C6	1.318
C6-F7	1.292
C6:N8	1.282
N8:C3	1.381

angle	value (degrees)
O1-C2-C3	111.1
C2-C3-N4	123.3
C2-C3-N8	121.4
N4-C3-N8	115.4
C3-N4-O5	103.1
N4-O5-C6	104.5
O5-C6-F7	115.9
O5-C6-N8	117.1
F7-C6-N8	127.0
C6-N8-C3	100.0